Vibrations of C=C[C@H]1CCSC[C@@H]1NC[C@H]1N[C@H]1C(=O)Nc1ccccn1, C16H22N4OS (computed, isolated molecules, harmonic)

Vibrational wavenumbers, cm⁻¹: 10, 19, 22, 41, 49, 79, 80, 86, 112, 128, 160, 199, 232, 245, 260, 269, 292, 313, 315, 341, 364, 372, 414, 417, 438, 457, 493, 520, 529, 576, 616, 626, 634, 677, 703, 719, 744, 758, 783, 794, 800, 806, 839, 852, 865, 875, 909, 914, 944, 952, 962, 985, 987, 1004, 1010, 1017, 1025, 1028, 1038, 1051, 1069, 1078, 1087, 1118, 1123, 1145, 1150, 1167, 1168, 1177, 1192, 1213, 1230, 1232, 1249, 1265, 1270, 1296, 1302, 1308, 1310, 1322, 1328, 1338, 1341, 1365, 1376, 1386, 1399, 1421, 1454, 1463, 1467, 1474, 1475, 1484, 1493, 1496, 1517, 1566, 1630, 1645, 1690, 1740, 2963, 3018, 3027, 3037, 3043, 3048, 3076, 3103, 3107, 3120, 3127, 3139, 3143, 3155, 3181, 3197, 3218, 3234, 3257, 3437, 3521, 3611
Zero-point energy: 10.076 eV
Entropy at 298.15 K (vibrations below 60 cm^-1 counted as 60): 629.3 J/(mol K)
Rotational constants (GHz): 0.651, 0.089, 0.084